# Calculated deprotonation enthalpies of N#CCSCCN (isolated molecules, 298.15 K, ±0.4 kcal/mol)

| ion formed | atom | deprotonation enthalpy (kcal/mol) |
| --- | --- | --- |
| N#C[CH-]SCCN | C | 355.0 |